Heats of reaction (computed, gas phase, 298.15 K, ±0.4 to 0.9 kcal/mol)

reaction: type | reaction enthalpy (kcal/mol) | Gibbs energy of reaction (kcal/mol)
O=NCCC1CO1 + O = O=NCCC(O)CO: opening of the epoxide with water | -22.8 | -11.7
O=NCCC1CO1 + C = CC1CO1 + CCN=O: exchange of groups with methane | 1.8 | 0.0
O=NCCC1CO1 + C = CCC1CO1 + CN=O: exchange of groups with methane | 3.5 | 1.5
O=NCCC1CO1 + ClCl = O=NCCC1OC1Cl + Cl: chlorination of a saturated carbon | -30.5 | -30.1
O=NCCC1CO1 + ClCl = O=NCCC1(Cl)CO1 + Cl: chlorination of a saturated carbon | -31.7 | -30.9
O=NCCCCO + C = CCCCN=O + CO: exchange of groups with methane | 5.7 | 3.7
O=NCCCCO + ClCl = O=NCC(Cl)CCO + Cl: chlorination of a saturated carbon | -30.2 | -29.5
O=NCCCCO + ClCl = O=NCCC(Cl)CO + Cl: chlorination of a saturated carbon | -32.0 | -30.8
O=NCCCCO = C=CCCN=O + O: loss of water | 8.7 | -2.1
O=NCCCCO + C = CCCO + CCN=O: exchange of groups with methane | 2.4 | 0.7
O=NCCCCO = O=CCCCN=O + [H][H]: loss of hydrogen from the alcohol | 16.7 | 8.2
O=NCCCO + ClCl = O=NCCC(O)Cl + Cl: chlorination of a saturated carbon | -34.3 | -33.5
O=NCCCO = O=CCCN=O + [H][H]: loss of hydrogen from the alcohol | 16.3 | 7.8
O=NCCCO = C=CCN=O + O: loss of water | 9.6 | -1.7
O=NCCCO + C = CCCN=O + CO: exchange of groups with methane | 5.7 | 3.6
O=NCCCO + C = CCCO + CN=O: exchange of groups with methane | 4.0 | 1.9
O=NCCCO + ClCl = O=NCC(Cl)CO + Cl: chlorination of a saturated carbon | -29.5 | -29.0
O=NCCF + ClCl = O=NC(Cl)CF + Cl: chlorination of a saturated carbon | -26.6 | -26.2
O=NCCF + C = CCN=O + CF: exchange of groups with methane | 3.4 | 2.6
O=NCCF + ClCl = O=NCC(F)Cl + Cl: chlorination of a saturated carbon | -29.3 | -28.8
O=NCCF + C = CCF + CN=O: exchange of groups with methane | 1.4 | -0.4
O=NCCO = C=CN=O + O: loss of water | 6.9 | -4.2
O=NCCO + ClCl = O=NC(Cl)CO + Cl: chlorination of a saturated carbon | -26.8 | -26.5
O=NCCO + C = CCN=O + CO: exchange of groups with methane | 5.3 | 2.9
O=NCCO + C = CCO + CN=O: exchange of groups with methane | 4.0 | 1.4
O=NCCO + ClCl = O=NCC(O)Cl + Cl: chlorination of a saturated carbon | -31.5 | -31.3
O=NCCO = O=CCN=O + [H][H]: loss of hydrogen from the alcohol | 21.6 | 12.0
O=NCCOc1ccccc1 + ClCl = O=NCCOc1ccc(Cl)cc1 + Cl: chlorination of the aromatic ring | -28.9 | -28.3
O=NCCOc1ccccc1 + ClCl = O=NCC(Cl)Oc1ccccc1 + Cl: chlorination of a saturated carbon | -30.8 | -30.1
O=NCCOc1ccccc1 + ClCl = O=NCCOc1ccccc1Cl + Cl: chlorination of the aromatic ring | -27.1 | -26.5
O=NCCOc1ccccc1 + C = CCOc1ccccc1 + CN=O: exchange of groups with methane | 2.1 | 0.0
O=NCCOc1ccccc1 + O[N+](=O)[O-] = O=NCCOc1cccc([N+](=O)[O-])c1 + O: nitration of the aromatic ring with nitric acid | -30.7 | -29.1
O=NCCOc1ccccc1 + O[N+](=O)[O-] = O=NCCOc1ccc([N+](=O)[O-])cc1 + O: nitration of the aromatic ring with nitric acid | -31.2 | -29.6
O=NCCOc1ccccc1 + C = CCN=O + COc1ccccc1: exchange of groups with methane | 3.6 | 1.7
O=NCCOc1ccccc1 + ClCl = O=NC(Cl)COc1ccccc1 + Cl: chlorination of a saturated carbon | -27.2 | -26.2
O=NCCc1ccc(C(F)(F)F)cc1 + O[N+](=O)[O-] = O=NCCc1ccc(C(F)(F)F)c([N+](=O)[O-])c1 + O: nitration of the aromatic ring with nitric acid | -21.7 | -19.9
O=NCCc1ccc(C(F)(F)F)cc1 + O[N+](=O)[O-] = O=NCCc1ccc(C(F)(F)F)cc1[N+](=O)[O-] + O: nitration of the aromatic ring with nitric acid | -26.4 | -24.3
O=NCCc1ccc(C(F)(F)F)cc1 + ClCl = O=NCCc1ccc(C(F)(F)F)c(Cl)c1 + Cl: chlorination of the aromatic ring | -26.1 | -25.3
O=NCCc1ccc(C(F)(F)F)cc1 + C = Cc1ccc(CCN=O)cc1 + FC(F)F: exchange of groups with methane | 5.3 | 2.7
O=NCCc1ccc(C(F)(F)F)cc1 + ClCl = O=NCC(Cl)c1ccc(C(F)(F)F)cc1 + Cl: chlorination of a saturated carbon | -27.2 | -26.5
O=NCCc1ccc(C(F)(F)F)cc1 + ClCl = O=NCCc1ccc(C(F)(F)F)cc1Cl + Cl: chlorination of the aromatic ring | -29.1 | -28.0
O=NCCc1ccc(C(F)(F)F)cc1 + ClCl = O=NC(Cl)Cc1ccc(C(F)(F)F)cc1 + Cl: chlorination of a saturated carbon | -28.5 | -27.2
O=NCCc1ccc(C(F)(F)F)cc1 + C = CCN=O + Cc1ccc(C(F)(F)F)cc1: exchange of groups with methane | 1.6 | -1.1
O=NCCc1ccc(Cl)cc1 + ClCl = O=NCCc1ccc(Cl)c(Cl)c1 + Cl: chlorination of the aromatic ring | -27.2 | -26.5
O=NCCc1ccc(Cl)cc1 + O[N+](=O)[O-] = O=NCCc1ccc(Cl)c([N+](=O)[O-])c1 + O: nitration of the aromatic ring with nitric acid | -23.1 | -21.6
O=NCCc1ccc(Cl)cc1 + ClCl = O=NCC(Cl)c1ccc(Cl)cc1 + Cl: chlorination of a saturated carbon | -27.6 | -27.0
O=NCCc1ccc(Cl)cc1 + C = CCN=O + Cc1ccc(Cl)cc1: exchange of groups with methane | 1.9 | -0.6
O=NCCc1ccc(Cl)cc1 + C = CCc1ccc(Cl)cc1 + CN=O: exchange of groups with methane | 3.6 | 1.4
O=NCCc1ccc(Cl)cc1 + ClCl = O=NCCc1ccc(Cl)cc1Cl + Cl: chlorination of the aromatic ring | -29.3 | -28.3
O=NCCc1ccc(Cl)cc1 + ClCl = O=NC(Cl)Cc1ccc(Cl)cc1 + Cl: chlorination of a saturated carbon | -28.0 | -27.4
O=NCCc1ccc(Cl)cc1 + O[N+](=O)[O-] = O=NCCc1ccc(Cl)cc1[N+](=O)[O-] + O: nitration of the aromatic ring with nitric acid | -26.9 | -24.9